Computed acidities of COCNC(C(=O)O)c1ccco1 (gas phase, 298.15 K, ±0.02 eV)

| ion formed | atom | deprotonation enthalpy (eV) |
| --- | --- | --- |
| COCNC(C(=O)[O-])c1ccco1 | O | 14.543 |
| COCN[C-](C(=O)O)c1ccco1 | C | 15.077 |